Reaction energies (computed, gas phase, 298.15 K, ±0.6 kcal/mol):

reaction: heat of reaction (kcal/mol) | Gibbs energy of reaction (kcal/mol)
CS(=O)(=O)CC(=O)CS + C#N (hydrogen cyanide) -> CS(=O)(=O)CC(O)(C#N)CS: -12.6 | -0.3
CS(=O)(=O)CC(=O)CS + CO (methanol) -> COC(O)(CS)CS(C)(=O)=O: -12.4 | 1.6
CS(=O)(=O)CC(=O)CS + CN (methylamine) -> CN=C(CS)CS(C)(=O)=O + O (water): -2.3 | -1.3
CS(=O)(=O)CC(=O)CS + C (methane) -> CC(=O)CS(C)(=O)=O + CS (methanethiol): 2.5 | 0.3